## Calculated enthalpies of isomers (gas phase, 298.15 K, ±0.2 kcal/mol)

### C8H13NO3S2

| isomer | ΔH relative to the lowest isomer listed (kcal/mol) |
| --- | --- |
| COC(=O)[C@H]1SC[C@](C)(S)[C@]1(N)C=O | 0.0 |
| COC(=O)[C@H]1SC[C@@](C)(S)[C@]1(N)C=O | 0.2 |
| COC(=O)[C@H]1SC[C@](C)(S)[C@@]1(N)C=O | 0.3 |
| COC(=O)[C@H]1SC[C@@](C)(S)[C@@]1(N)C=O | 0.9 |

### C12H17FSi

| isomer | ΔH relative to the lowest isomer listed (kcal/mol) |
| --- | --- |
| C[Si](C)(C)[C@H]1C[C@@H]1c1ccc(F)cc1 | 0.0 |
| C[Si](C)(C)[C@H]1C[C@H]1c1ccc(F)cc1 | 0.7 |

### C5H9NO2

| isomer | ΔH relative to the lowest isomer listed (kcal/mol) |
| --- | --- |
| CO/N=C/C=C/CO | 0.0 |
| CC/C=C/C[N+](=O)[O-] | 10.5 |